# Bonds broken and formed (calculated, isolated molecules, 298.15 K, bond dissociation enthalpies in kJ/mol, ±3 kJ/mol)

CC(=O)Nc1cc(N)cc(-c2ccccc2)c1 + [H][H] → c1ccccc1 + CC(=O)Nc1cccc(N)c1; broken C-C in CC(=O)Nc1cc(N)cc(-c2ccccc2)c1 494, H-H in [H][H] 435; formed C-H in c1ccccc1 471, C-H in CC(=O)Nc1cccc(N)c1 471; ΔH 929 - 942 = -13 kJ/mol